# Calculated electron affinities of radicals (isolated molecules, 298.15 K, ±0.5 kcal/mol)

| radical | anion | electron affinity (kcal/mol) |
| --- | --- | --- |
| C[Si](C)(C)c1nsnc1NC1CCC2[N]CCCCC2S1 | C[Si](C)(C)c1nsnc1NC1CCC2[N-]CCCCC2S1 | 32.5 |
| CC(=O)OCOC(=N)Cc1ccc([NH])cc1 | CC(=O)OCOC(=N)Cc1ccc([NH-])cc1 | 45.0 |
| [CH2]C(=O)OCOC(=N)Cc1ccc(N)cc1 | [CH2-]C(=O)OCOC(=N)Cc1ccc(N)cc1 | 47.9 |
| CS(=O)(=O)CC([NH])CC(F)(F)F | CS(=O)(=O)CC([NH-])CC(F)(F)F | 48.2 |
| CS(=O)(=O)[CH]C(N)CC(F)(F)F | CS(=O)(=O)[CH-]C(N)CC(F)(F)F | 57.7 |
| C[Si](C)(C)c1nsnc1[N]C1CCC2NCCCCC2S1 | C[Si](C)(C)c1nsnc1[N-]C1CCC2NCCCCC2S1 | 59.3 |
| [CH2]S(=O)(=O)CC(N)CC(F)(F)F | [CH2-]S(=O)(=O)CC(N)CC(F)(F)F | 61.2 |
| [S]c1cc(C2CC2)ncn1 | [S-]c1cc(C2CC2)ncn1 | 70.1 |
| COC(=O)[N]C[N+](=O)[O-] | COC(=O)[N-]C[N+](=O)[O-] | 81.1 |